**Geometry and vibrations of C#Cc1cnc(CCS[C@H]2C[C@H]3[C@H]4NCCNC[C@H]4C[C@H]3O2)nn1, C17H23N5OS, computed (gas phase, Å, at the energy minimum)**

Vibrational wavenumbers, cm⁻¹: 14, 15, 28, 29, 47, 64, 84, 109, 120, 149, 181, 186, 218, 228, 269, 282, 296, 314, 344, 357, 365, 375, 392, 412, 421, 438, 443, 508, 518, 538, 555, 556, 577, 614, 652, 660, 676, 681, 689, 702, 712, 726, 770, 790, 790, 832, 844, 851, 863, 904, 910, 930, 939, 958, 962, 974, 977, 1006, 1020, 1030, 1036, 1050, 1064, 1076, 1081, 1098, 1108, 1128, 1147, 1151, 1160, 1177, 1200, 1205, 1218, 1228, 1234, 1253, 1258, 1268, 1272, 1286, 1293, 1305, 1319, 1326, 1330, 1333, 1346, 1350, 1356, 1367, 1368, 1374, 1375, 1392, 1394, 1405, 1431, 1446, 1460, 1480, 1482, 1486, 1488, 1497, 1502, 1508, 1514, 1534, 1603, 2175, 2922, 2939, 3027, 3030, 3037, 3038, 3056, 3059, 3061, 3063, 3066, 3071, 3074, 3085, 3086, 3116, 3119, 3135, 3153, 3182, 3460, 3526, 3553
Zero-point energy: 246.9 kcal/mol
Entropy at 298.15 K (vibrations below 60 cm^-1 counted as 60): 636.1 J/(mol K)
Rotational constants (GHz): 0.297, 0.163, 0.120

47
C#Cc1cnc(CCS[C@H]2C[C@H]3[C@H]4NCCNC[C@H]4C[C@H]3O2)nn1
H 1.61 -0.43 -0.98
N -0.94 -3.89 -0.67
C 0.57 -2.07 0.08
C 0.62 1.45 2.26
H 0.94 1.99 3.15
C -0.53 -2.50 -0.88
C -0.05 2.42 -3.50
O 1.79 1.08 1.55
H 0.11 0.03 -0.19
N 1.01 1.77 -3.01
H -1.72 1.13 -6.54
H -0.52 0.16 3.60
C 0.82 -0.96 2.26
C 0.99 -0.61 -0.10
H -2.88 -3.35 -0.02
S -0.46 2.57 1.32
C 1.06 3.32 -1.31
H -1.18 -4.30 -1.56
H -1.77 -1.75 1.62
N 0.02 4.04 -1.78
H -1.05 0.12 1.93
C -1.23 1.50 -5.67
H -0.15 -2.39 -1.90
H -2.44 -5.05 0.16
H 1.38 -1.21 3.16
C 1.70 -0.30 1.21
H 1.43 -2.71 -0.12
H -0.02 4.80 0.79
N 1.57 2.23 -1.90
H -1.39 -1.82 -0.78
C -0.67 1.90 -4.68
C -2.06 -4.03 0.24
C -1.67 -3.78 1.69
H 0.78 -3.09 1.98
N -1.15 -2.46 1.99
C 0.64 3.98 1.06
C -0.53 3.58 -2.88
C -0.17 0.17 2.58
H -0.91 -4.51 1.99
H 2.72 -0.68 1.19
H 1.12 4.23 2.01
C 0.23 -2.23 1.60
H -1.37 4.12 -3.30
C 1.68 3.76 -0.03
H 2.41 3.01 0.27
H 2.21 4.71 -0.20
H -2.55 -3.95 2.31